# Calculated conformers (gas phase, atoms numbered as in the SMILES, hydrogens last, ±0.4 kJ/mol)

## C[S@@](=O)[N@@]1C[C@H]1c1ccncc1

conformer	shape	relative energy (kJ/mol)
1	C1-S2-N4-C5 -145°; C5-C6-C7-C8 -176°	0.00
2	C1-S2-N4-C5 92°; C5-C6-C7-C8 139°	4.67
3	C1-S2-N4-C5 -7°; C5-C6-C7-C8 140°	25.30

## C[S@@](=O)[N@]1C[C@@H]1c1ccncc1

conformer	shape	relative energy (kJ/mol)
1	C1-S2-N4-C5 -100°; C5-C6-C7-C8 29°	0.00
2	C1-S2-N4-C5 33°; C5-C6-C7-C8 43°	35.60

## C[S@@](=O)[N@]1C[C@H]1c1ccncc1

conformer	shape	relative energy (kJ/mol)
1	C1-S2-N4-C5 -87°; C5-C6-C7-C8 -129°	0.00
2	C1-S2-N4-C5 161°; C5-C6-C7-C8 -126°	16.74

## CS[C@@H]1C[N@@]1C1CC1

conformer	shape	relative energy (kJ/mol)
1	C1-S2-C3-C4 138°; C4-N5-C6-C7 178°	0.00
2	C1-S2-C3-C4 -88°; C4-N5-C6-C7 -114°	5.49

19
CS[C@@H]1C[N@@]1C1CC1 conformer 1, 0.00 kJ/mol
C -0.5101 -2.7480 -0.4490
S -0.7374 -2.3178 1.2853
C 0.1488 -0.7854 1.2710
C -0.3852 0.3914 1.9992
N -0.4433 0.3319 0.5414
C 0.5121 1.1650 -0.1372
C 0.5142 1.0992 -1.6315
C -0.0397 2.3108 -0.9238
H -0.9377 -1.9674 -1.0743
H -1.0355 -3.6838 -0.6229
H 0.5443 -2.8812 -0.6810
H 1.2288 -0.8726 1.2070
H 0.3356 1.0669 2.4436
H -1.3375 0.3108 2.5025
H 1.4674 1.3109 0.3621
H 1.4585 1.1938 -2.1445
H -0.1990 0.4256 -2.0805
H 0.5281 3.2275 -0.9581
H -1.1124 2.4224 -0.9092

19
CS[C@@H]1C[N@@]1C1CC1 conformer 2, 5.49 kJ/mol
C -2.7327 -2.2761 -0.0691
S -1.1773 -1.9040 -0.8993
C -0.6857 -0.5258 0.1085
C -1.1138 0.8638 -0.2050
N 0.2346 0.4003 -0.5211
C 1.2769 0.8925 0.3370
C 2.2818 1.8057 -0.2903
C 2.6579 0.3886 0.0635
H -2.5654 -2.5620 0.9672
H -3.4056 -1.4223 -0.1143
H -3.1830 -3.1131 -0.5966
H -0.5023 -0.7621 1.1520
H -1.7553 1.0336 -1.0577
H -1.2199 1.5507 0.6264
H 1.0012 1.0793 1.3724
H 2.1334 2.0284 -1.3352
H 2.6851 2.6068 0.3094
H 3.3166 0.2283 0.9028
H 2.7536 -0.3127 -0.7506

## CS[C@@H]1C[N@]1C1CC1

conformer	shape	relative energy (kJ/mol)
1	C1-S2-C3-C4 151°; C4-N5-C6-C7 -179°	0.00
2	C1-S2-C3-C4 -81°; C4-N5-C6-C7 117°	10.53

19
CS[C@@H]1C[N@]1C1CC1 conformer 1, 0.00 kJ/mol
C -1.7138 -0.1735 -2.0038
S -2.0255 -0.9643 -0.4127
C -0.3939 -1.5795 -0.0986
C 0.0308 -1.7260 1.3171
N 0.6830 -0.7503 0.4528
C 0.4081 0.6301 0.7372
C 1.0507 1.6320 -0.1709
C 1.5693 1.4345 1.2312
H -0.9911 0.6307 -1.8922
H -2.6603 0.2348 -2.3500
H -1.3550 -0.9015 -2.7281
H -0.0456 -2.3022 -0.8255
H -0.6531 -1.3420 2.0657
H 0.6297 -2.5738 1.6168
H -0.5746 0.8649 1.1306
H 1.6500 1.2332 -0.9751
H 0.5088 2.5388 -0.3928
H 2.5044 0.9075 1.3381
H 1.3782 2.2068 1.9600

19
CS[C@@H]1C[N@]1C1CC1 conformer 2, 10.53 kJ/mol
C -2.0386 0.9389 2.3939
S -0.3760 0.6459 1.7639
C -0.7309 0.9121 0.0366
C -1.3420 -0.1793 -0.7728
N 0.0410 0.2275 -0.9909
C 1.0598 -0.7012 -0.5817
C 1.9310 -1.2316 -1.6771
C 2.4711 -0.2197 -0.6988
H -1.9911 0.8487 3.4762
H -2.7335 0.2010 1.9994
H -2.3767 1.9408 2.1375
H -0.9651 1.9408 -0.2092
H -1.5049 -1.1190 -0.2577
H -2.0326 0.0552 -1.5708
H 0.8199 -1.3663 0.2401
H 1.7085 -0.8824 -2.6734
H 2.2765 -2.2508 -1.6009
H 3.1817 -0.5502 0.0426
H 2.6017 0.7895 -1.0569

## CS[C@@H]1C[N@]1CO

conformer	shape	relative energy (kJ/mol)
1	C1-S2-C3-C4 157°; C4-N5-C6-O7 -16°; N5-C6-O7-H16 -69°	0.00
2	C1-S2-C3-C4 157°; C4-N5-C6-O7 88°; N5-C6-O7-H16 50°	5.33
3	C1-S2-C3-C4 158°; C4-N5-C6-O7 -156°; N5-C6-O7-H16 178°	11.95
4	C1-S2-C3-C4 -76°; C4-N5-C6-O7 93°; N5-C6-O7-H16 50°	13.43
5	C1-S2-C3-C4 -87°; C4-N5-C6-O7 -153°; N5-C6-O7-H16 72°	17.94

16
CS[C@@H]1C[N@]1CO conformer 1, 0.00 kJ/mol
C 0.5385 -0.4546 -2.2782
S 1.4263 -0.2402 -0.7214
C 0.4136 1.0306 0.0068
C 0.4279 1.1954 1.4828
N -0.7792 0.7607 0.7968
C -1.2360 -0.6084 0.9970
O -0.3165 -1.5175 1.5509
H -0.4819 -0.7872 -2.1082
H 0.5373 0.4763 -2.8402
H 1.0732 -1.2119 -2.8459
H 0.3325 1.9103 -0.6195
H 0.9650 0.4451 2.0479
H 0.3997 2.1876 1.9092
H -1.6079 -0.9599 0.0320
H -2.0645 -0.5627 1.6984
H 0.3719 -1.6638 0.8918

16
CS[C@@H]1C[N@]1CO conformer 2, 5.33 kJ/mol
C 2.0443 0.2351 -1.4687
S 1.4819 1.0860 0.0190
C -0.2654 1.0399 -0.2844
C -1.1771 1.1487 0.8803
N -1.1274 -0.0817 0.0979
C -0.5269 -1.2215 0.7640
O -1.5133 -1.9148 1.4804
H 1.6992 -0.7956 -1.4836
H 3.1312 0.2483 -1.4520
H 1.6968 0.7561 -2.3581
H -0.5560 1.5002 -1.2202
H -2.0849 1.7278 0.8004
H -0.7191 1.1201 1.8628
H -0.0718 -1.8499 -0.0063
H 0.2357 -0.9395 1.4909
H -2.2471 -2.0592 0.8777

16
CS[C@@H]1C[N@]1CO conformer 3, 11.95 kJ/mol
C 0.7939 -2.2179 0.1383
S -0.4820 -1.4133 -0.8521
C -1.0888 -0.2760 0.3626
C -1.8021 0.9331 -0.1132
N -0.5270 1.0629 0.5864
C 0.5694 1.4823 -0.2464
O 1.7515 1.0265 0.3803
H 0.3486 -2.7078 1.0013
H 1.2581 -2.9697 -0.4955
H 1.5336 -1.4887 0.4557
H -1.4155 -0.7454 1.2811
H -1.7985 1.0978 -1.1856
H -2.6716 1.2978 0.4131
H 0.5393 2.5739 -0.2881
H 0.4982 1.0725 -1.2617
H 2.4929 1.2721 -0.1762

16
CS[C@@H]1C[N@]1CO conformer 4, 13.43 kJ/mol
C 0.1927 -2.0915 1.7458
S 0.5548 -1.5860 0.0549
C 0.7803 0.1581 0.3646
C -0.4064 1.0273 0.5929
N 0.3821 1.1487 -0.6263
C -0.2485 0.6935 -1.8532
O -0.8784 1.7777 -2.4788
H 1.0190 -1.8414 2.4076
H 0.0641 -3.1712 1.7333
H -0.7225 -1.6216 2.0983
H 1.7097 0.3980 0.8660
H -0.3438 1.8602 1.2782
H -1.3759 0.5509 0.5026
H 0.5345 0.2594 -2.4809
H -1.0269 -0.0515 -1.6842
H -0.2347 2.4895 -2.5208